**Calculated electron affinities of radicals (isolated molecules, 298.15 K, ±2 kJ/mol)**

| radical | anion | electron affinity (kJ/mol) |
| --- | --- | --- |
| [CH2]C(=O)C(N)C(=O)NCCN | [CH2-]C(=O)C(N)C(=O)NCCN | 244.5 |
| CC(=O)[C](N)C(=O)NCCN | CC(=O)[C-](N)C(=O)NCCN | 188.4 |
| CC(=O)C(N)C(=O)[N]CCN | CC(=O)C(N)C(=O)[N-]CCN | 315.1 |
| CC(=O)C(N)C(=O)NCC[NH] | CC(=O)C(N)C(=O)NCC[NH-] | 133.2 |